# Conformers, computed (gas phase, atoms numbered as in the SMILES, hydrogens last, ±0.004 eV)

## CC(=O)Oc1nc2ccc(C(F)(F)F)cc2[nH]1

conformer	shape	ΔE (eV)
1	C1-C2-O4-C5 -180°; C2-O4-C5-N6 -179°; C9-C10-C11-F12 55°; hydrogen bond N17-H···O3 2.01 Å	0.000
2	C1-C2-O4-C5 -180°; C2-O4-C5-N6 179°; C9-C10-C11-F12 -32°; hydrogen bond N17-H···O3 2.01 Å	0.005
3	C1-C2-O4-C5 179°; C2-O4-C5-N6 -178°; C9-C10-C11-F12 -16°; hydrogen bond N17-H···O3 2.02 Å	0.010

## CC(=O)Oc1nc2ccc(C)cc2[nH]1

conformer	shape	ΔE (eV)
1	C1-C2-O4-C5 -179°; C2-O4-C5-N6 -179°; hydrogen bond N14-H···O3 2.02 Å	0.000
2	C1-C2-O4-C5 -15°; C2-O4-C5-N6 -41°	0.168

## CC(=O)c1ccc2nc(C(=O)O)[nH]c2c1

conformer	shape	ΔE (eV)
1	C1-C2-C4-C5 -1°; N8-C9-C10-O11 180°; C9-C10-O12-H21 0°; hydrogen bond O12-H···N8 2.15 Å	0.000
2	C1-C2-C4-C5 -180°; N8-C9-C10-O11 180°; C9-C10-O12-H21 0°; hydrogen bond O12-H···N8 2.15 Å	0.018
3	C1-C2-C4-C5 0°; N8-C9-C10-O11 -180°; C9-C10-O12-H21 180°	0.103
4	C1-C2-C4-C5 -180°; N8-C9-C10-O11 179°; C9-C10-O12-H21 -180°	0.123

## CC(=O)c1ccc2nc(C(C)=O)[nH]c2c1

conformer	shape	ΔE (eV)
1	C1-C2-C4-C5 0°; N8-C9-C10-C11 0°	0.000
2	C1-C2-C4-C5 180°; N8-C9-C10-C11 0°	0.017
3	C1-C2-C4-C5 0°; N8-C9-C10-C11 180°	0.347

## CC(=O)c1ccc2nc(C(C)C)[nH]c2c1

conformer	shape	ΔE (eV)
1	C1-C2-C4-C5 0°; N8-C9-C10-C11 61°	0.000
2	C1-C2-C4-C5 -1°; N8-C9-C10-C11 118°	0.011
3	C1-C2-C4-C5 180°; N8-C9-C10-C11 -62°	0.034
4	C1-C2-C4-C5 -180°; N8-C9-C10-C11 -117°	0.046
5	C1-C2-C4-C5 180°; N8-C9-C10-C11 101°	0.046

## CC(=O)c1ccc2nc(CN)[nH]c2c1

conformer	shape	ΔE (eV)
1	C1-C2-C4-C5 1°; N8-C9-C10-N11 -155°; C9-C10-N11-H22 -164°	0.000
2	C1-C2-C4-C5 177°; N8-C9-C10-N11 156°; C9-C10-N11-H22 -79°	0.028
3	C1-C2-C4-C5 -1°; N8-C9-C10-N11 1°; C9-C10-N11-H22 57°	0.087
4	C1-C2-C4-C5 -180°; N8-C9-C10-N11 0°; C9-C10-N11-H22 -58°	0.122